# Computed conformers (gas phase, atoms numbered as in the SMILES, hydrogens last, machine-learned potential, ±0.1 kcal/mol)

## N#C[C@H]1C[C@@H]2CCCCCC[C@@]2(Br)C1

conformer	shape	energy above the lowest (kcal/mol)
1	differs in other angles	0.00
2	differs in other angles	0.03
3	differs in other angles	2.16
4	differs in other angles	2.53
5	differs in other angles	2.86

## N#C[C@H]1C[C@H]2NSC[C@H]2N1C[C@H](F)c1cnc2nsnc2n1

conformer	shape	energy above the lowest (kcal/mol)
1	C9-N10-C11-C12 -62°; N10-C11-C12-F13 -70°; C11-C12-C14-C15 109°	0.00
2	C9-N10-C11-C12 143°; N10-C11-C12-F13 71°; C11-C12-C14-C15 126°	0.42
3	C9-N10-C11-C12 77°; N10-C11-C12-F13 -77°; C11-C12-C14-C15 151°	1.28
4	C9-N10-C11-C12 109°; N10-C11-C12-F13 -172°; C11-C12-C14-C15 -102°	1.53
5	C9-N10-C11-C12 84°; N10-C11-C12-F13 178°; C11-C12-C14-C15 70°	4.49

## N#C[C@H]1C[C@H]2NSC[C@@H]2N1C[C@@H](F)c1cnc2nsnc2n1

conformer	shape	energy above the lowest (kcal/mol)
1	C9-N10-C11-C12 -151°; N10-C11-C12-F13 -65°; C11-C12-C14-C15 -111°	0.00
2	C9-N10-C11-C12 -166°; N10-C11-C12-F13 155°; C11-C12-C14-C15 -81°	1.30
3	C9-N10-C11-C12 -80°; N10-C11-C12-F13 -177°; C11-C12-C14-C15 -73°	1.90
4	C9-N10-C11-C12 -88°; N10-C11-C12-F13 73°; C11-C12-C14-C15 -115°	2.56
5	C9-N10-C11-C12 -148°; N10-C11-C12-F13 -65°; C11-C12-C14-C15 -104°	3.04